Conformers (calculated, gas phase, atoms numbered as in the SMILES, hydrogens last, ±0.004 eV):

F[C@@H]1C[C@@H]1/C=C\c1ccc(Cl)cc1

{"conformer": "1", "shape": "C3-C4-C5-C6 126°; C5-C6-C7-C8 144°", "relative_energy_ev": 0.000}
{"conformer": "2", "shape": "C3-C4-C5-C6 52°; C5-C6-C7-C8 -149°", "relative_energy_ev": 0.070}

NN1CCN(O)CC1

{"conformer": "1", "shape": "H9-N1-N2-C3 -77°; C4-N5-O6-H15 -123°; N1 on N2 equatorial; O6 on N5 equatorial", "relative_energy_ev": 0.000}
{"conformer": "2", "shape": "H9-N1-N2-C3 88°; C4-N5-O6-H15 121°; N1 on N2 axial; O6 on N5 equatorial", "relative_energy_ev": 0.094}
{"conformer": "3", "shape": "H9-N1-N2-C3 68°; C4-N5-O6-H15 122°; N1 on N2 equatorial; O6 on N5 equatorial", "relative_energy_ev": 0.104}
{"conformer": "4", "shape": "H9-N1-N2-C3 69°; C4-N5-O6-H15 -60°; N1 on N2 equatorial; O6 on N5 equatorial", "relative_energy_ev": 0.196}

C=C[C@@H]1C(=O)OC[C@H]1C(=O)O

{"conformer": "1", "shape": "C1-C2-C3-C4 132°; C7-C8-C9-O10 59°; C8-C9-O11-H19 -180°", "relative_energy_ev": 0.000}
{"conformer": "2", "shape": "C1-C2-C3-C4 -130°; C7-C8-C9-O10 71°; C8-C9-O11-H19 179°", "relative_energy_ev": 0.021}
{"conformer": "3", "shape": "C1-C2-C3-C4 5°; C7-C8-C9-O10 113°; C8-C9-O11-H19 179°", "relative_energy_ev": 0.054}
{"conformer": "4", "shape": "C1-C2-C3-C4 -2°; C7-C8-C9-O10 113°; C8-C9-O11-H19 180°", "relative_energy_ev": 0.065}
{"conformer": "5", "shape": "C1-C2-C3-C4 119°; C7-C8-C9-O10 112°; C8-C9-O11-H19 179°", "relative_energy_ev": 0.074}